**Computed torsional profiles (isolated molecules, the rest relaxed at each angle, atoms numbered as in the SMILES, hydrogens last, from a machine-learned potential, ±0.1 kcal/mol)**

**C=Cc1cccc(C(C)C)c1**

C1-C2-C3-C4 angle (degrees),relative energy (kcal/mol)
-165,0.1
-150,0.3
-135,1.0
-120,2.0
-105,3.1
-90,3.6
-75,3.2
-60,2.1
-45,1.0
-30,0.3
-15,0.0
0,0.0
15,0.0
30,0.3
45,1.0
60,2.1
75,3.2
90,3.6
105,3.1
120,2.0
135,1.0
150,0.3
165,0.1
180,0.0

**N#Cc1ccc(-c2ccncn2)cc1**

C5-C6-C7-C8 angle (degrees),relative energy (kcal/mol)
-165,0.0
-150,0.1
-135,0.8
-120,2.1
-105,3.5
-90,4.2
-75,3.5
-60,2.1
-45,0.8
-30,0.1
-15,0.0
0,0.1
15,0.0
30,0.1
45,0.8
60,2.1
75,3.5
90,4.2
105,3.5
120,2.1
135,0.8
150,0.1
165,0.0
180,0.1

**COC(=O)C1=CCCS1(=O)=O**

O2-C3-C5-C6 angle (degrees),relative energy (kcal/mol)
-165,0.0
-150,0.6
-135,1.6
-120,3.0
-105,4.3
-90,5.1
-75,4.8
-60,3.9
-45,2.8
-30,2.0
-15,1.6
0,1.6
15,1.6
30,2.0
45,2.8
60,3.9
75,4.8
90,5.1
105,4.3
120,3.0
135,1.6
150,0.6
165,0.0
180,0.0